# Calculated reaction enthalpies from bond strengths (gas phase, 298.15 K, bond dissociation enthalpies in kJ/mol, from a machine-learned potential, ±2 kJ/mol)

CON=Cc1ccco1 + chloromethane, CCl -> methane, C + CON=Cc1cc(Cl)co1: ΔH -2.3 kJ/mol
  broken: H-C in CON=Cc1ccco1 502.0, C-Cl in chloromethane, CCl 349.7
  formed: H-C in methane, C 438.0, C-Cl in CON=Cc1cc(Cl)co1 416.0

CON=Cn1ccnc1 + hydrogen chloride, Cl -> ClCON=Cn1ccnc1 + hydrogen, [H][H]: ΔH 57.0 kJ/mol
  broken: C-H in CON=Cn1ccnc1 410.2, Cl-H in hydrogen chloride, Cl 431.1
  formed: C-Cl in ClCON=Cn1ccnc1 348.9, H-H in hydrogen, [H][H] 435.4

CONc1ncon1 + chloromethane, CCl -> CNOC + Clc1ncon1: ΔH 33.7 kJ/mol
  broken: N-C in CONc1ncon1 381.4, C-Cl in chloromethane, CCl 349.7
  formed: N-C in CNOC 282.7, C-Cl in Clc1ncon1 414.7

COc1[nH]c(N)cc1C(F)F + chlorine, ClCl -> Nc1cc(C(F)F)c(OCCl)[nH]1 + hydrogen chloride, Cl: ΔH -130.7 kJ/mol
  broken: C-H in COc1[nH]c(N)cc1C(F)F 409.1, Cl-Cl in chlorine, ClCl 242.0
  formed: C-Cl in Nc1cc(C(F)F)c(OCCl)[nH]1 350.7, H-Cl in hydrogen chloride, Cl 431.1

COc1[nH]nc2c1CC2 + hydrogen chloride, Cl -> COc1[nH]nc2c1C(Cl)C2 + hydrogen, [H][H]: ΔH 56.5 kJ/mol
  broken: C-H in COc1[nH]nc2c1CC2 396.8, Cl-H in hydrogen chloride, Cl 431.1
  formed: C-Cl in COc1[nH]nc2c1C(Cl)C2 336.0, H-H in hydrogen, [H][H] 435.4